**Conformers, calculated (isolated molecules, atoms numbered as in the SMILES, hydrogens last, from a machine-learned potential, ±0.4 kJ/mol)**

C#C[C@@H]1CC[C@@H]2C[C@@](N)(CO)N[C@H](C(N)=O)[C@@H]21:

| conformer | shape | energy above the lowest (kJ/mol) |
| --- | --- | --- |
| 1 | C7-C8-N9-H27 179°; C7-C8-C10-O11 -63°; C8-C10-O11-H31 178°; N12-C13-C14-N15 22°; C13-C14-N15-H34 -3°; C5 on C6 equatorial; N9 on C8 equatorial; C10 on C8 axial; C14 on C13 equatorial; C3 on C17 axial | 0.00 |
| 2 | C7-C8-N9-H27 170°; C7-C8-C10-O11 -175°; C8-C10-O11-H31 177°; N12-C13-C14-N15 28°; C13-C14-N15-H34 -6°; C5 on C6 equatorial; N9 on C8 equatorial; C10 on C8 axial; C14 on C13 equatorial; C3 on C17 axial | 1.20 |
| 3 | C7-C8-N9-H27 46°; C7-C8-C10-O11 176°; C8-C10-O11-H31 36°; N12-C13-C14-N15 24°; C13-C14-N15-H34 173°; C5 on C6 equatorial; N9 on C8 equatorial; C10 on C8 axial; C14 on C13 equatorial; C3 on C17 axial; hydrogen bond O11-H···N9 2.27 Å | 1.33 |
| 4 | C7-C8-N9-H27 -65°; C7-C8-C10-O11 174°; C8-C10-O11-H31 -35°; N12-C13-C14-N15 156°; C13-C14-N15-H34 -176°; C5 on C6 equatorial; N9 on C8 equatorial; C10 on C8 axial; C14 on C13 equatorial; C3 on C17 axial; hydrogen bond O11-H···N12 2.10 Å | 5.64 |
| 5 | C7-C8-N9-H27 -47°; C7-C8-C10-O11 -64°; C8-C10-O11-H31 81°; N12-C13-C14-N15 -17°; C13-C14-N15-H34 -170°; C5 on C6 equatorial; N9 on C8 equatorial; C10 on C8 axial; C14 on C13 equatorial; C3 on C17 axial | 6.92 |

C#C[C@@H]1CC[C@@H]2C[C@@](N)(CO)N[C@H](C(N)=O)[C@H]21:

| conformer | shape | energy above the lowest (kJ/mol) |
| --- | --- | --- |
| 1 | C7-C8-N9-H27 174°; C7-C8-C10-O11 177°; C8-C10-O11-H31 -41°; N12-C13-C14-N15 135°; C13-C14-N15-H34 13°; C5 on C6 equatorial; N9 on C8 equatorial; C10 on C8 axial; C14 on C13 equatorial; C3 on C17 equatorial; hydrogen bond O11-H···N12 2.15 Å | 0.00 |
| 2 | C7-C8-N9-H27 -55°; C7-C8-C10-O11 -59°; C8-C10-O11-H31 -43°; N12-C13-C14-N15 -28°; C13-C14-N15-H34 -5°; C5 on C6 equatorial; N9 on C8 equatorial; C10 on C8 axial; C14 on C13 equatorial; C3 on C17 equatorial; hydrogen bond O11-H···N9 2.27 Å | 0.70 |
| 3 | C7-C8-N9-H27 -175°; C7-C8-C10-O11 -177°; C8-C10-O11-H31 91°; N12-C13-C14-N15 -28°; C13-C14-N15-H34 -1°; C5 on C6 equatorial; N9 on C8 equatorial; C10 on C8 axial; C14 on C13 equatorial; C3 on C17 equatorial | 4.50 |
| 4 | C7-C8-N9-H27 -51°; C7-C8-C10-O11 -60°; C8-C10-O11-H31 -171°; N12-C13-C14-N15 -29°; C13-C14-N15-H34 -172°; C5 on C6 equatorial; N9 on C8 equatorial; C10 on C8 axial; C14 on C13 equatorial; C3 on C17 equatorial | 6.77 |
| 5 | C7-C8-N9-H27 -170°; C7-C8-C10-O11 68°; C8-C10-O11-H31 173°; N12-C13-C14-N15 136°; C13-C14-N15-H34 13°; C5 on C6 equatorial; N9 on C8 equatorial; C10 on C8 axial; C14 on C13 equatorial; C3 on C17 equatorial | 16.49 |

C#C[C@@H]1CC[C@@H]2C[C@](N)(CO)N[C@@H](C(N)=O)[C@@H]21:

| conformer | shape | energy above the lowest (kJ/mol) |
| --- | --- | --- |
| 1 | C7-C8-N9-H27 -170°; C7-C8-C10-O11 -179°; C8-C10-O11-H31 49°; N12-C13-C14-N15 -141°; C13-C14-N15-H34 -172°; hydrogen bond O11-H···N12 2.22 Å | 0.00 |
| 2 | C7-C8-N9-H27 -178°; C7-C8-C10-O11 -71°; C8-C10-O11-H31 -49°; N12-C13-C14-N15 -144°; C13-C14-N15-H34 -5°; hydrogen bond O11-H···N12 2.16 Å | 0.87 |
| 3 | C7-C8-N9-H27 64°; C7-C8-C10-O11 179°; C8-C10-O11-H31 53°; N12-C13-C14-N15 -25°; C13-C14-N15-H34 7° | 2.37 |
| 4 | C7-C8-N9-H27 -172°; C7-C8-C10-O11 55°; C8-C10-O11-H31 75°; N12-C13-C14-N15 -27°; C13-C14-N15-H34 9° | 9.46 |